## Isomers, computed (isolated molecules, 298.15 K)

### C10H14O3 (±0.6 kcal/mol)

isomer                     relative enthalpy (kcal/mol)
C=C(C)/C=C/OCC(=C)C(=O)OC  0.0
C=CCC(=C)CO/C=C\OC(C)=O    7.9

### C13H18O3S (±0.3 kcal/mol)

isomer                                   relative enthalpy (kcal/mol)
CS(=O)(=O)[C@@H]1CCC[C@H](Cc2ccccc2)O1   0.7
CS(=O)(=O)[C@@H]1CCC[C@@H](Cc2ccccc2)O1  0.0

### C5H8O3 (±0.18 kcal/mol)

isomer          relative enthalpy (kcal/mol)
O=C(/C=C/O)CCO  7.8
O=C(/C=C\O)CCO  0.0

### C16H31O4PS2 (±0.3 kcal/mol)

isomer                                                               relative enthalpy (kcal/mol)
CCO[C@@H]([P@@](C)[C@]1(C)CC[C@@H](OC)[C@H]2SCCC[C@@H]21)S(C)(=O)=O  3.6
CCO[C@@H]([P@@](C)[C@]1(C)CC[C@@H](OC)[C@@H]2SCCC[C@H]21)S(C)(=O)=O  2.9
CCO[C@@H]([P@](C)[C@@]1(C)CC[C@H](OC)[C@@H]2SCCC[C@H]21)S(C)(=O)=O   2.0
CCO[C@@H]([P@@](C)[C@]1(C)CC[C@H](OC)[C@H]2SCCC[C@@H]21)S(C)(=O)=O   0.0

### C7H7NO3 (±0.2 kcal/mol)

isomer                          relative enthalpy (kcal/mol)
CC#C[C@@H]1C(=O)NC(=O)[C@H]1O   0.0
CC#C[C@@H]1C(=O)NC(=O)[C@@H]1O  1.6

### C9H17NO (±0.2 kcal/mol)

isomer                       relative enthalpy (kcal/mol)
NC[C@@H](CC1CCC1)[C@H]1CO1   0.7
NC[C@@H](CC1CCC1)[C@@H]1CO1  0.0

### C6H11F (±0.3 kcal/mol)

isomer              relative enthalpy (kcal/mol)
CC[C@@H]1C[C@H]1CF  5.8
C[C@@H](F)CC1CC1    2.8
C[C@@H](CF)C1CC1    5.8
C=CC[C@@H](C)CF     0.1
CCC/C=C/CF          0.9
C=C[C@@H](C)CCF     0.0

### C9H9Cl (±0.2 kcal/mol)

isomer              relative enthalpy (kcal/mol)
C/C=C/c1cccc(Cl)c1  0.0
C/C=C\c1cccc(Cl)c1  1.9